# Conformers (calculated, isolated molecules, atoms numbered as in the SMILES, hydrogens last, machine-learned potential, ±0.4 kJ/mol)

## O=C(C[N+](=O)[O-])Nc1cccc(Cl)c1

conformer,shape,ΔE (kJ/mol)
1,O1-C2-C3-N4 -145°; C2-C3-N4-O5 -65°; O1-C2-N7-C8 2°; C2-N7-C8-C9 178°; hydrogen bond N7-H···O5 2.00 Å,0.0
2,O1-C2-C3-N4 64°; C2-C3-N4-O5 52°; O1-C2-N7-C8 -171°; C2-N7-C8-C9 50°,20.7
3,O1-C2-C3-N4 20°; C2-C3-N4-O5 79°; O1-C2-N7-C8 -176°; C2-N7-C8-C9 123°,24.4

## O=C(C[N+](=O)[O-])Nc1cccc(O)c1

conformer,shape,ΔE (kJ/mol)
1,O1-C2-C3-N4 -146°; C2-C3-N4-O5 116°; O1-C2-N7-C8 2°; C2-N7-C8-C9 180°; C11-C12-O13-H21 -179°; hydrogen bond N7-H···O6 2.00 Å,0.0
2,O1-C2-C3-N4 147°; C2-C3-N4-O5 65°; O1-C2-N7-C8 -2°; C2-N7-C8-C9 -179°; C11-C12-O13-H21 0°; hydrogen bond N7-H···O5 2.00 Å,3.1
3,O1-C2-C3-N4 -146°; C2-C3-N4-O5 115°; O1-C2-N7-C8 2°; C2-N7-C8-C9 -1°; C11-C12-O13-H21 1°; hydrogen bond N7-H···O6 2.00 Å,3.1
4,O1-C2-C3-N4 -146°; C2-C3-N4-O5 116°; O1-C2-N7-C8 1°; C2-N7-C8-C9 -1°; C11-C12-O13-H21 179°; hydrogen bond N7-H···O6 1.99 Å,4.7

## O=C(C[N+](=O)[O-])Nc1cccc([N+](=O)[O-])c1

conformer,shape,ΔE (kJ/mol)
1,O1-C2-C3-N4 146°; C2-C3-N4-O5 63°; O1-C2-N7-C8 -2°; C2-N7-C8-C9 0°; C11-C12-N13-O14 -180°; hydrogen bond N7-H···O5 1.98 Å,0.0
2,O1-C2-C3-N4 -146°; C2-C3-N4-O5 -63°; O1-C2-N7-C8 2°; C2-N7-C8-C9 179°; C11-C12-N13-O14 0°; hydrogen bond N7-H···O5 1.97 Å,1.7

## O=C(Cc1ccccc1)Nc1cccc(CO)c1

conformer,shape,ΔE (kJ/mol)
1,O1-C2-C3-C4 -175°; C2-C3-C4-C5 87°; O1-C2-N10-C11 1°; C2-N10-C11-C12 -3°; C14-C15-C16-O17 145°,0.0
2,O1-C2-C3-C4 -172°; C2-C3-C4-C5 90°; O1-C2-N10-C11 -2°; C2-N10-C11-C12 4°; C14-C15-C16-O17 145°,0.1
3,O1-C2-C3-C4 -176°; C2-C3-C4-C5 88°; O1-C2-N10-C11 0°; C2-N10-C11-C12 178°; C14-C15-C16-O17 -47°,0.3
4,O1-C2-C3-C4 173°; C2-C3-C4-C5 90°; O1-C2-N10-C11 0°; C2-N10-C11-C12 2°; C14-C15-C16-O17 -49°,1.4